## Bond dissociation enthalpy by substituent (computed, gas phase, 298.15 K, machine-learned potential, ±0.6 kcal/mol)

substituent: molecule | product | bond dissociation enthalpy (kcal/mol)
cyclopropyl: CC(=O)Oc1cccc(C(=O)CC2CC2)c1 | CC(=O)Oc1c[c]cc(C(=O)CC2CC2)c1 + [H] | 112.9
ethyl: CCCC(=O)c1cccc(OC(C)=O)c1 | CCCC(=O)c1c[c]cc(OC(C)=O)c1 + [H] | 112.9
isopropyl: CC(=O)Oc1cccc(C(=O)CC(C)C)c1 | CC(=O)Oc1c[c]cc(C(=O)CC(C)C)c1 + [H] | 112.9
methyl: CCC(=O)c1cccc(OC(C)=O)c1 | CCC(=O)c1c[c]cc(OC(C)=O)c1 + [H] | 112.9
methylthio: CSCC(=O)c1cccc(OC(C)=O)c1 | CSCC(=O)c1c[c]cc(OC(C)=O)c1 + [H] | 112.9
amino: CC(=O)Oc1cccc(C(=O)CN)c1 | CC(=O)Oc1c[c]cc(C(=O)CN)c1 + [H] | 113.0
H: CC(=O)Oc1cccc(C(C)=O)c1 | CC(=O)Oc1c[c]cc(C(C)=O)c1 + [H] | 113.0
methoxy: COCC(=O)c1cccc(OC(C)=O)c1 | COCC(=O)c1c[c]cc(OC(C)=O)c1 + [H] | 113.0
acetyl: CC(=O)CC(=O)c1cccc(OC(C)=O)c1 | CC(=O)CC(=O)c1c[c]cc(OC(C)=O)c1 + [H] | 113.1
carbamoyl: CC(=O)Oc1cccc(C(=O)CC(N)=O)c1 | CC(=O)Oc1c[c]cc(C(=O)CC(N)=O)c1 + [H] | 113.1
hydroxymethyl: CC(=O)Oc1cccc(C(=O)CCO)c1 | CC(=O)Oc1c[c]cc(C(=O)CCO)c1 + [H] | 113.1
mercapto: CC(=O)Oc1cccc(C(=O)CS)c1 | CC(=O)Oc1c[c]cc(C(=O)CS)c1 + [H] | 113.1
formyl: CC(=O)Oc1cccc(C(=O)CC=O)c1 | CC(=O)Oc1c[c]cc(C(=O)CC=O)c1 + [H] | 113.1
chloro: CC(=O)Oc1cccc(C(=O)CCl)c1 | CC(=O)Oc1c[c]cc(C(=O)CCl)c1 + [H] | 113.2
bromo: CC(=O)Oc1cccc(C(=O)CBr)c1 | CC(=O)Oc1c[c]cc(C(=O)CBr)c1 + [H] | 113.2
hydroxy: CC(=O)Oc1cccc(C(=O)CO)c1 | CC(=O)Oc1c[c]cc(C(=O)CO)c1 + [H] | 113.2
trifluoromethyl: CC(=O)Oc1cccc(C(=O)CC(F)(F)F)c1 | CC(=O)Oc1c[c]cc(C(=O)CC(F)(F)F)c1 + [H] | 113.2
cyano: CC(=O)Oc1cccc(C(=O)CC#N)c1 | CC(=O)Oc1c[c]cc(C(=O)CC#N)c1 + [H] | 113.3
nitro: CC(=O)Oc1cccc(C(=O)C[N+](=O)[O-])c1 | CC(=O)Oc1c[c]cc(C(=O)C[N+](=O)[O-])c1 + [H] | 113.4
carboxy: CC(=O)Oc1cccc(C(=O)CC(=O)O)c1 | CC(=O)Oc1c[c]cc(C(=O)CC(=O)O)c1 + [H] | 113.4